Distorted molecules: computed positions (Å), relaxed positions (Å), forces (eV/Å, ±0.009) and work on the way back, half of force times distance (eV); atoms in the order of the SMILES, hydrogens last

NCOC(=O)CN[N+](=O)[O-]

N1: at (3.408, -0.626, 0.253); relaxed (3.331, -0.620, 0.287); force (0.640, -4.577, 4.229); work (0.034)
C2: at (2.098, -0.903, -0.052); relaxed (2.013, -1.018, -0.016); force (-1.036, -3.559, 7.909); work (0.391)
O3: at (1.160, -0.054, 0.653); relaxed (1.044, -0.030, 0.479); force (-2.167, -0.886, -2.282); work (0.314)
C4: at (-0.334, -0.423, 0.133); relaxed (-0.225, -0.300, 0.192); force (9.374, 22.987, 13.033); work (2.309)
O5: at (-0.564, -1.311, -0.315); relaxed (-0.612, -1.271, -0.407); force (-6.172, -20.502, -10.910); work (0.240)
C6: at (-1.077, 0.810, 0.707); relaxed (-1.156, 0.765, 0.743); force (-4.232, -1.414, 2.617); work (0.246)
N7: at (-2.576, 0.651, 0.131); relaxed (-2.479, 0.689, 0.174); force (8.023, 7.462, 4.234); work (0.622)
N8: at (-2.425, 1.135, -1.040); relaxed (-2.527, 0.911, -1.203); force (-8.805, -6.269, -10.129); work (1.977)
O9: at (-1.665, 1.548, -1.882); relaxed (-1.623, 1.565, -1.689); force (2.379, 1.813, 2.981); work (0.353)
O10: at (-3.554, 0.415, -1.750); relaxed (-3.502, 0.472, -1.777); force (2.176, 2.613, 2.155); work (0.102)
H11: at (3.531, 0.138, -0.161); relaxed (3.580, 0.250, -0.157); force (2.528, 8.038, -4.737); work (0.503)
H12: at (3.527, -0.308, 1.226); relaxed (3.490, -0.544, 1.280); force (-0.390, -1.041, -0.312); work (0.122)
H13: at (1.901, -1.133, -0.965); relaxed (1.867, -1.098, -1.088); force (-1.086, 0.231, -6.299); work (0.410)
H14: at (2.025, -1.977, 0.331); relaxed (1.775, -1.967, 0.455); force (-0.825, 0.980, 0.275); work (0.125)
H15: at (-1.383, 0.673, 1.811); relaxed (-1.261, 0.620, 1.817); force (1.402, -0.372, -1.391); work (0.091)
H16: at (-0.776, 1.866, 0.694); relaxed (-0.736, 1.750, 0.574); force (0.437, -0.835, -0.934); work (0.113)
H17: at (-2.877, -0.209, 0.278); relaxed (-2.976, -0.177, 0.336); force (-2.246, -4.670, -0.437); work (0.024)

Sum of the work: 7.974 eV. Energy above the relaxed shape: 8.483 eV

CC(C)(C)[C@H]1COC(=O)[C@@H]1S

C1: at (0.189, 0.821, 1.928); relaxed (0.219, 0.867, 1.907); force (1.087, 3.128, -1.930); work (0.109)
C2: at (-0.543, 0.641, 0.574); relaxed (-0.507, 0.640, 0.581); force (1.870, -0.489, -0.009); work (0.034)
C3: at (-0.304, 1.825, -0.348); relaxed (-0.285, 1.860, -0.314); force (1.773, 1.330, 2.395); work (0.081)
C4: at (-1.998, 0.501, 0.829); relaxed (-2.003, 0.488, 0.865); force (-0.463, -0.584, 1.598); work (0.034)
C5: at (0.016, -0.663, -0.064); relaxed (-0.005, -0.664, -0.063); force (-1.305, 0.435, -0.624); work (0.013)
C6: at (-0.795, -1.115, -1.285); relaxed (-0.809, -1.127, -1.281); force (-0.879, -0.358, 0.361); work (0.009)
O7: at (0.048, -2.002, -2.007); relaxed (0.051, -2.023, -2.005); force (-0.416, -0.746, -0.710); work (0.006)
C8: at (1.315, -1.804, -1.684); relaxed (1.338, -1.819, -1.657); force (1.728, -1.296, -0.317); work (0.025)
O9: at (2.242, -2.463, -2.114); relaxed (2.244, -2.445, -2.121); force (-1.124, 0.774, 0.224); work (0.005)
C10: at (1.384, -0.710, -0.683); relaxed (1.409, -0.688, -0.639); force (1.229, 1.163, 1.092); work (0.052)
S11: at (2.722, -0.938, 0.532); relaxed (2.741, -0.950, 0.552); force (0.492, -0.492, -0.484); work (0.003)
H12: at (-0.106, 1.782, 2.388); relaxed (-0.177, 1.754, 2.401); force (-0.454, -0.641, 0.138); work (0.026)
H13: at (0.103, 0.009, 2.561); relaxed (0.086, 0.017, 2.577); force (-0.442, -1.544, 1.349); work (0.008)
H14: at (1.270, 1.031, 1.776); relaxed (1.288, 1.018, 1.759); force (-0.458, -0.539, -0.162); work (0.001)
H15: at (0.791, 2.081, -0.409); relaxed (0.775, 2.070, -0.451); force (-0.976, -0.409, -0.228); work (0.015)
H16: at (-0.734, 1.739, -1.293); relaxed (-0.743, 1.744, -1.297); force (-0.608, -0.273, -1.602); work (0.005)
H17: at (-0.739, 2.708, 0.144); relaxed (-0.733, 2.736, 0.154); force (-0.042, -0.138, -0.238); work (-0.003)
H18: at (-2.379, 1.349, 1.377); relaxed (-2.373, 1.363, 1.401); force (-0.003, 0.476, 0.179); work (0.005)
H19: at (-2.215, -0.363, 1.475); relaxed (-2.196, -0.390, 1.482); force (0.059, 0.028, -0.284); work (-0.001)
H20: at (-2.576, 0.431, -0.045); relaxed (-2.583, 0.395, -0.054); force (-0.740, -0.234, -1.280); work (0.013)
H21: at (-0.055, -1.428, 0.684); relaxed (-0.063, -1.454, 0.692); force (0.007, -0.626, 0.432); work (0.010)
H22: at (-1.057, -0.317, -1.960); relaxed (-1.073, -0.301, -1.941); force (-0.055, 0.512, -0.094); work (0.004)
H23: at (-1.721, -1.659, -1.047); relaxed (-1.706, -1.680, -1.021); force (0.434, 0.137, 0.032); work (0.002)
H24: at (1.605, 0.226, -1.197); relaxed (1.601, 0.222, -1.212); force (-0.126, -0.023, -0.254); work (0.002)
H25: at (3.560, -1.625, -0.313); relaxed (3.506, -1.635, -0.310); force (-0.585, 0.410, 0.419); work (0.014)

Sum of the work: 0.472 eV. Energy above the relaxed shape: 0.460 eV

Cl/C=C\C=N\c1ccc(Cl)cc1

Cl1: at (-1.809, -4.062, -0.735); relaxed (-1.809, -4.062, -0.735); force (-0.001, -0.002, -0.001); work (0.000)
C2: at (-0.789, -4.032, 0.653); relaxed (-0.789, -4.032, 0.653); force (-0.008, 0.015, -0.010); work (0.000)
C3: at (-0.137, -2.947, 1.078); relaxed (-0.137, -2.947, 1.078); force (-0.011, -0.002, -0.013); work (0.000)
C4: at (-0.186, -1.640, 0.444); relaxed (-0.186, -1.640, 0.444); force (0.001, 0.000, 0.002); work (0.000)
N5: at (0.475, -0.667, 0.943); relaxed (0.475, -0.667, 0.943); force (0.025, -0.020, -0.014); work (0.000)
C6: at (0.385, 0.579, 0.281); relaxed (0.385, 0.579, 0.281); force (0.049, 0.266, -0.164); work (0.000)
C7: at (1.301, 0.910, -0.714); relaxed (1.301, 0.910, -0.714); force (0.565, 1.176, -1.165); work (0.000)
C8: at (1.298, 2.172, -1.398); relaxed (1.241, 2.151, -1.335); force (-4.596, -1.738, 5.110); work (0.310)
C9: at (0.268, 3.062, -0.949); relaxed (0.268, 3.062, -0.949); force (1.361, -0.526, -0.956); work (0.000)
Cl10: at (0.189, 4.608, -1.724); relaxed (0.189, 4.608, -1.724); force (-0.119, 0.203, 0.003); work (0.000)
C11: at (-0.644, 2.749, 0.050); relaxed (-0.644, 2.749, 0.050); force (0.231, -0.145, -0.139); work (0.000)
C12: at (-0.580, 1.506, 0.668); relaxed (-0.580, 1.506, 0.668); force (-0.019, -0.004, 0.009); work (0.000)
H13: at (-0.728, -4.984, 1.154); relaxed (-0.728, -4.984, 1.154); force (0.010, -0.012, 0.010); work (0.000)
H14: at (0.479, -3.035, 1.962); relaxed (0.479, -3.035, 1.962); force (0.006, 0.004, 0.011); work (0.000)
H15: at (-0.797, -1.525, -0.452); relaxed (-0.797, -1.525, -0.452); force (0.006, 0.000, 0.000); work (0.000)
H16: at (2.060, 0.195, -0.997); relaxed (2.060, 0.195, -0.997); force (0.003, -0.150, 0.079); work (0.000)
H17: at (1.943, 2.411, -2.115); relaxed (1.943, 2.411, -2.115); force (2.466, 0.918, -2.735); work (0.000)
H18: at (-1.395, 3.469, 0.337); relaxed (-1.395, 3.469, 0.337); force (0.029, 0.017, -0.030); work (0.000)
H19: at (-1.278, 1.252, 1.453); relaxed (-1.278, 1.252, 1.453); force (0.004, -0.002, 0.004); work (0.000)

Sum of the work: 0.310 eV. Energy above the relaxed shape: 0.293 eV